Bond lengths and angles, computed (gas phase, atoms numbered as in the SMILES, hydrogens last)

**CN[C@](Cl)(OC)S[C@@]1(C)Oc2nc(N)ncc2[C@]1(F)[N+](=O)[O-]**

{"bond": "C1-N2", "length_angstrom": 1.458}
{"bond": "N2-C3", "length_angstrom": 1.387}
{"bond": "C3-Cl4", "length_angstrom": 1.914}
{"bond": "C3-O5", "length_angstrom": 1.361}
{"bond": "O5-C6", "length_angstrom": 1.424}
{"bond": "C3-S7", "length_angstrom": 1.826}
{"bond": "S7-C8", "length_angstrom": 1.833}
{"bond": "C8-C9", "length_angstrom": 1.511}
{"bond": "C8-O10", "length_angstrom": 1.448}
{"bond": "O10-C11", "length_angstrom": 1.344}
{"bond": "C11:N12", "length_angstrom": 1.308}
{"bond": "N12:C13", "length_angstrom": 1.349}
{"bond": "C13-N14", "length_angstrom": 1.345}
{"bond": "C13:N15", "length_angstrom": 1.348}
{"bond": "N15:C16", "length_angstrom": 1.329}
{"bond": "C16:C17", "length_angstrom": 1.382}
{"bond": "C17-C18", "length_angstrom": 1.470}
{"bond": "C18-F19", "length_angstrom": 1.354}
{"bond": "C18-N20", "length_angstrom": 1.539}
{"bond": "N20=O21", "length_angstrom": 1.219}
{"bond": "N20-O22", "length_angstrom": 1.213}
{"bond": "C18-C8", "length_angstrom": 1.591}
{"bond": "C17:C11", "length_angstrom": 1.386}
{"bond": "C1-H23", "length_angstrom": 1.086}
{"bond": "C1-H24", "length_angstrom": 1.085}
{"bond": "C1-H25", "length_angstrom": 1.092}
{"bond": "N2-H26", "length_angstrom": 1.008}
{"bond": "C6-H27", "length_angstrom": 1.085}
{"bond": "C6-H28", "length_angstrom": 1.089}
{"bond": "C6-H29", "length_angstrom": 1.087}
{"bond": "C9-H30", "length_angstrom": 1.086}
{"bond": "C9-H31", "length_angstrom": 1.088}
{"bond": "C9-H32", "length_angstrom": 1.086}
{"bond": "N14-H33", "length_angstrom": 1.001}
{"bond": "N14-H34", "length_angstrom": 1.001}
{"bond": "C16-H35", "length_angstrom": 1.083}

{"angle": "C1-N2-C3", "value_degrees": 117.3}
{"angle": "N2-C3-Cl4", "value_degrees": 112.6}
{"angle": "N2-C3-O5", "value_degrees": 108.2}
{"angle": "N2-C3-S7", "value_degrees": 112.2}
{"angle": "Cl4-C3-O5", "value_degrees": 108.0}
{"angle": "Cl4-C3-S7", "value_degrees": 98.8}
{"angle": "O5-C3-S7", "value_degrees": 116.8}
{"angle": "C3-O5-C6", "value_degrees": 118.2}
{"angle": "C3-S7-C8", "value_degrees": 103.2}
{"angle": "S7-C8-C9", "value_degrees": 114.7}
{"angle": "S7-C8-O10", "value_degrees": 101.9}
{"angle": "S7-C8-C18", "value_degrees": 110.9}
{"angle": "C9-C8-O10", "value_degrees": 107.4}
{"angle": "C9-C8-C18", "value_degrees": 115.5}

**CN[C@H](Cl)OC(=O)c1cccc(C)c1SC**

{"bond": "C1-N2", "length_angstrom": 1.455}
{"bond": "N2-C3", "length_angstrom": 1.393}
{"bond": "C3-Cl4", "length_angstrom": 1.855}
{"bond": "C3-O5", "length_angstrom": 1.397}
{"bond": "O5-C6", "length_angstrom": 1.363}
{"bond": "C6=O7", "length_angstrom": 1.199}
{"bond": "C6-C8", "length_angstrom": 1.488}
{"bond": "C8:C9", "length_angstrom": 1.393}
{"bond": "C9:C10", "length_angstrom": 1.386}
{"bond": "C10:C11", "length_angstrom": 1.388}
{"bond": "C11:C12", "length_angstrom": 1.395}
{"bond": "C12-C13", "length_angstrom": 1.502}
{"bond": "C12:C14", "length_angstrom": 1.404}
{"bond": "C14-S15", "length_angstrom": 1.775}
{"bond": "S15-C16", "length_angstrom": 1.808}
{"bond": "C14:C8", "length_angstrom": 1.402}
{"bond": "C1-H17", "length_angstrom": 1.086}
{"bond": "C1-H18", "length_angstrom": 1.088}
{"bond": "C1-H19", "length_angstrom": 1.092}
{"bond": "N2-H20", "length_angstrom": 1.011}
{"bond": "C3-H21", "length_angstrom": 1.084}
{"bond": "C9-H22", "length_angstrom": 1.081}
{"bond": "C10-H23", "length_angstrom": 1.081}
{"bond": "C11-H24", "length_angstrom": 1.082}
{"bond": "C13-H25", "length_angstrom": 1.089}
{"bond": "C13-H26", "length_angstrom": 1.089}
{"bond": "C13-H27", "length_angstrom": 1.088}
{"bond": "C16-H28", "length_angstrom": 1.088}
{"bond": "C16-H29", "length_angstrom": 1.085}
{"bond": "C16-H30", "length_angstrom": 1.088}

{"angle": "C1-N2-C3", "value_degrees": 114.7}
{"angle": "N2-C3-Cl4", "value_degrees": 113.9}
{"angle": "N2-C3-O5", "value_degrees": 108.3}
{"angle": "Cl4-C3-O5", "value_degrees": 106.2}
{"angle": "C3-O5-C6", "value_degrees": 115.8}
{"angle": "O5-C6-O7", "value_degrees": 123.4}
{"angle": "O5-C6-C8", "value_degrees": 110.4}
{"angle": "O7-C6-C8", "value_degrees": 126.2}
{"angle": "C6-C8-C9", "value_degrees": 117.5}
{"angle": "C6-C8-C14", "value_degrees": 121.5}
{"angle": "C9-C8-C14", "value_degrees": 121.0}
{"angle": "C8-C9-C10", "value_degrees": 119.5}
{"angle": "C9-C10-C11", "value_degrees": 119.8}
{"angle": "C10-C11-C12", "value_degrees": 121.6}

**CNC(F)(F)[C@]1(OC)NC[C@@](O)(CCO)N1**

{"bond": "C1-N2", "length_angstrom": 1.461}
{"bond": "N2-C3", "length_angstrom": 1.399}
{"bond": "C3-F4", "length_angstrom": 1.375}
{"bond": "C3-F5", "length_angstrom": 1.359}
{"bond": "C3-C6", "length_angstrom": 1.544}
{"bond": "C6-O7", "length_angstrom": 1.401}
{"bond": "O7-C8", "length_angstrom": 1.426}
{"bond": "C6-N9", "length_angstrom": 1.440}
{"bond": "N9-C10", "length_angstrom": 1.462}
{"bond": "C10-C11", "length_angstrom": 1.531}
{"bond": "C11-O12", "length_angstrom": 1.436}
{"bond": "C11-C13", "length_angstrom": 1.521}
{"bond": "C13-C14", "length_angstrom": 1.523}
{"bond": "C14-O15", "length_angstrom": 1.413}
{"bond": "C11-N16", "length_angstrom": 1.456}
{"bond": "N16-C6", "length_angstrom": 1.462}
{"bond": "C1-H17", "length_angstrom": 1.091}
{"bond": "C1-H18", "length_angstrom": 1.086}
{"bond": "C1-H19", "length_angstrom": 1.086}
{"bond": "N2-H20", "length_angstrom": 1.010}
{"bond": "C8-H21", "length_angstrom": 1.086}
{"bond": "C8-H22", "length_angstrom": 1.088}
{"bond": "C8-H23", "length_angstrom": 1.088}
{"bond": "N9-H24", "length_angstrom": 1.013}
{"bond": "C10-H25", "length_angstrom": 1.090}
{"bond": "C10-H26", "length_angstrom": 1.086}
{"bond": "O12-H27", "length_angstrom": 0.962}
{"bond": "C13-H28", "length_angstrom": 1.093}
{"bond": "C13-H29", "length_angstrom": 1.093}
{"bond": "C14-H30", "length_angstrom": 1.088}
{"bond": "C14-H31", "length_angstrom": 1.096}
{"bond": "O15-H32", "length_angstrom": 0.963}
{"bond": "N16-H33", "length_angstrom": 1.011}

{"angle": "C1-N2-C3", "value_degrees": 115.4}
{"angle": "N2-C3-F4", "value_degrees": 113.4}
{"angle": "N2-C3-F5", "value_degrees": 108.9}
{"angle": "N2-C3-C6", "value_degrees": 111.5}
{"angle": "F4-C3-F5", "value_degrees": 104.6}
{"angle": "F4-C3-C6", "value_degrees": 107.7}
{"angle": "F5-C3-C6", "value_degrees": 110.5}
{"angle": "C3-C6-O7", "value_degrees": 112.5}
{"angle": "C3-C6-N9", "value_degrees": 110.4}
{"angle": "C3-C6-N16", "value_degrees": 109.6}
{"angle": "O7-C6-N9", "value_degrees": 111.8}
{"angle": "O7-C6-N16", "value_degrees": 105.5}
{"angle": "N9-C6-N16", "value_degrees": 106.8}
{"angle": "C6-O7-C8", "value_degrees": 116.9}

**CNC(F)(F)NC(=O)COc1nc(C#N)nc(OC(F)(F)F)n1**

{"bond": "C1-N2", "length_angstrom": 1.461}
{"bond": "N2-C3", "length_angstrom": 1.391}
{"bond": "C3-F4", "length_angstrom": 1.354}
{"bond": "C3-F5", "length_angstrom": 1.377}
{"bond": "C3-N6", "length_angstrom": 1.429}
{"bond": "N6-C7", "length_angstrom": 1.359}
{"bond": "C7=O8", "length_angstrom": 1.213}
{"bond": "C7-C9", "length_angstrom": 1.519}
{"bond": "C9-O10", "length_angstrom": 1.433}
{"bond": "O10-C11", "length_angstrom": 1.327}
{"bond": "C11:N12", "length_angstrom": 1.331}
{"bond": "N12:C13", "length_angstrom": 1.327}
{"bond": "C13-C14", "length_angstrom": 1.448}
{"bond": "C14#N15", "length_angstrom": 1.156}
{"bond": "C13:N16", "length_angstrom": 1.332}
{"bond": "N16:C17", "length_angstrom": 1.324}
{"bond": "C17-O18", "length_angstrom": 1.346}
{"bond": "O18-C19", "length_angstrom": 1.379}
{"bond": "C19-F20", "length_angstrom": 1.315}
{"bond": "C19-F21", "length_angstrom": 1.321}
{"bond": "C19-F22", "length_angstrom": 1.319}
{"bond": "C17:N23", "length_angstrom": 1.321}
{"bond": "N23:C11", "length_angstrom": 1.328}
{"bond": "C1-H24", "length_angstrom": 1.090}
{"bond": "C1-H25", "length_angstrom": 1.086}
{"bond": "C1-H26", "length_angstrom": 1.086}
{"bond": "N2-H27", "length_angstrom": 1.012}
{"bond": "N6-H28", "length_angstrom": 1.007}
{"bond": "C9-H29", "length_angstrom": 1.085}
{"bond": "C9-H30", "length_angstrom": 1.087}

{"angle": "C1-N2-C3", "value_degrees": 114.7}
{"angle": "N2-C3-F4", "value_degrees": 110.8}
{"angle": "N2-C3-F5", "value_degrees": 113.5}
{"angle": "N2-C3-N6", "value_degrees": 112.9}
{"angle": "F4-C3-F5", "value_degrees": 103.8}
{"angle": "F4-C3-N6", "value_degrees": 106.4}
{"angle": "F5-C3-N6", "value_degrees": 108.8}
{"angle": "C3-N6-C7", "value_degrees": 124.4}
{"angle": "N6-C7-O8", "value_degrees": 125.1}
{"angle": "N6-C7-C9", "value_degrees": 114.9}
{"angle": "O8-C7-C9", "value_degrees": 120.0}
{"angle": "C7-C9-O10", "value_degrees": 113.4}
{"angle": "C9-O10-C11", "value_degrees": 116.4}
{"angle": "O10-C11-N12", "value_degrees": 114.9}